Computed heats of reaction (isolated molecules, 298.15 K, ±0.03 eV):

reaction                                                                                   ΔH (eV)  ΔG (eV)
CC(C)(C)C1CCCC(CN)N1 + C → CC + CC(C)C1CCCC(CN)N1                                          0.187    0.122
CC(C)(C)C1CCCC(CN)N1 + ClCl → CC(C)(C)C1NC(CN)CCC1Cl + Cl                                  -1.231   -1.193
CC(C)(C)C1CCCC(CN)N1 + ClCl → CC(C)(C)C1CCCC(Cl)(CN)N1 + Cl                                -1.727   -1.686
CC(C)(C)C1CCCC(CN)N1 + C → CC(C)C + CC1CCCC(CN)N1                                          0.121    0.029
CC(C)(C)C1CCCC(Cc2ccccc2)N1 + ClCl → CC(C)(C)C1CCCC(C(Cl)c2ccccc2)N1 + Cl                  -1.280   -1.246
CC(C)(C)C1CCCC(Cc2ccccc2)N1 + C → CC1CCCC(C(C)(C)C)N1 + Cc1ccccc1                          0.203    0.056
CC(C)(C)C1CCCC(Cc2ccccc2)N1 + ClCl → CC(C)(C)C1NC(Cc2ccccc2)CCC1Cl + Cl                    -1.264   -1.203
CC(C)(C)C1CCCC(Cc2ccccc2)N1 + O[N+](=O)[O-] → CC(C)(C)C1CCCC(Cc2ccccc2[N+](=O)[O-])N1 + O  -1.143   -1.055
CC(C)(C)C1CCCC(Cl)N1 + C → CC + CC(C)C1CCCC(Cl)N1                                          0.184    0.121
CC(C)(C)C1CCCC(Cl)N1 + C → CC(C)C + CC1CCCC(Cl)N1                                          0.114    0.025
CC(C)(C)C1CCCC(Cl)N1 + ClCl → CC(C)(CCl)C1CCCC(Cl)N1 + Cl                                  -1.228   -1.197
CC(C)(C)C1CCCC(Cl)N1 + ClCl → CC(C)(C)C1CC(Cl)CC(Cl)N1 + Cl                                -1.211   -1.182